Computed deprotonation enthalpies of CSCCS(C)=O (isolated molecules, 298.15 K, ±0.019 eV)

ion formed: atom, deprotonation enthalpy (eV)
CSC[CH-]S(C)=O: C, 15.895
[CH2-]S(=O)CCSC: C, 16.050